Computed conformers (gas phase, atoms numbered as in the SMILES, hydrogens last, ±0.4 kJ/mol):

C[C@H]1C[C@H]2CC[C@@H](CO)NC[C@H]2CC[C@H]1CN:

conformer	shape	relative energy (kJ/mol)
1	C6-C7-C8-O9 -175°; C7-C8-O9-H32 -177°; C14-C15-C16-N17 -50°; C15-C16-N17-H44 -170°	0.00
2	C6-C7-C8-O9 -177°; C7-C8-O9-H32 -172°; C14-C15-C16-N17 -175°; C15-C16-N17-H44 -73°	0.88
3	C6-C7-C8-O9 64°; C7-C8-O9-H32 39°; C14-C15-C16-N17 -175°; C15-C16-N17-H44 55°; hydrogen bond O9-H···N10 2.26 Å	1.30
4	C6-C7-C8-O9 -178°; C7-C8-O9-H32 -40°; C14-C15-C16-N17 -49°; C15-C16-N17-H44 -56°; hydrogen bond O9-H···N10 2.21 Å	2.28
5	C6-C7-C8-O9 -178°; C7-C8-O9-H32 69°; C14-C15-C16-N17 -65°; C15-C16-N17-H44 -171°	2.41

C[C@H]1C[C@H]2CC[C@H](COc3cc(C(F)F)ncn3)[C@H]21:

conformer	shape	relative energy (kJ/mol)
1	C6-C7-C8-O9 65°; C7-C8-O9-C10 -175°; C8-O9-C10-C11 -180°; C11-C12-C13-F14 98°	0.00
2	C6-C7-C8-O9 60°; C7-C8-O9-C10 80°; C8-O9-C10-C11 -177°; C11-C12-C13-F14 92°	0.14
3	C6-C7-C8-O9 176°; C7-C8-O9-C10 178°; C8-O9-C10-C11 178°; C11-C12-C13-F14 -56°	1.94
4	C6-C7-C8-O9 178°; C7-C8-O9-C10 113°; C8-O9-C10-C11 -179°; C11-C12-C13-F14 22°	4.61

C[C@H]1C[C@H]2CC[C@H](COc3cc(C(F)F)ncn3)[C@@H]21:

conformer	shape	relative energy (kJ/mol)
1	C6-C7-C8-O9 178°; C7-C8-O9-C10 174°; C8-O9-C10-C11 -180°; C11-C12-C13-F14 23°	0.00
2	C6-C7-C8-O9 179°; C7-C8-O9-C10 174°; C8-O9-C10-C11 -179°; C11-C12-C13-F14 -29°	0.05
3	C6-C7-C8-O9 -174°; C7-C8-O9-C10 -80°; C8-O9-C10-C11 176°; C11-C12-C13-F14 -26°	0.94
4	C6-C7-C8-O9 63°; C7-C8-O9-C10 -178°; C8-O9-C10-C11 180°; C11-C12-C13-F14 21°	3.36
5	C6-C7-C8-O9 -61°; C7-C8-O9-C10 -180°; C8-O9-C10-C11 180°; C11-C12-C13-F14 -95°	6.97

C[C@H]1C[C@H]2CC[C@@H](COc3cc(C(F)F)ncn3)[C@@H]21:

conformer	shape	relative energy (kJ/mol)
1	C6-C7-C8-O9 178°; C7-C8-O9-C10 -179°; C8-O9-C10-C11 -179°; C11-C12-C13-F14 55°	0.00
2	C6-C7-C8-O9 170°; C7-C8-O9-C10 79°; C8-O9-C10-C11 -177°; C11-C12-C13-F14 62°	0.05
3	C6-C7-C8-O9 -62°; C7-C8-O9-C10 179°; C8-O9-C10-C11 -179°; C11-C12-C13-F14 96°	1.00
4	C6-C7-C8-O9 59°; C7-C8-O9-C10 98°; C8-O9-C10-C11 -176°; C11-C12-C13-F14 96°	1.58

C[C@H]1C[C@H]2CC[C@@H](P(C)C)[C@H]2O1:

conformer	shape	relative energy (kJ/mol)
1	C6-C7-P8-C9 178°	0.00
2	C6-C7-P8-C9 -64°	0.68
3	C6-C7-P8-C9 58°	3.45
4	C6-C7-P8-C9 -62°	12.28
5	C6-C7-P8-C9 179°	12.77

C[C@H]1C[C@H]2CC[C@@H](P(C)C)[C@@H]2O1:

conformer	shape	relative energy (kJ/mol)
1	C6-C7-P8-C9 -172°	0.00
2	C6-C7-P8-C9 79°	4.74
3	C6-C7-P8-C9 -50°	11.29